**Enthalpies of homolysis, calculated (gas phase, 298.15 K, some bonds left out, ±0.5 kcal/mol)**

CN(C)C1CCCC(C=O)O1

bond	radicals formed	enthalpy of homolysis (kcal/mol)
C-N	[CH3] (methyl radical) + C[N]C1CCCC(C=O)O1	80.3
C-N	C[N]C + O=CC1CCC[CH]O1	81.5
C-C	CN(C)C1CCC[CH]O1 + [CH]=O (formyl radical)	79.8
C-H	[CH2]N(C)C1CCCC(C=O)O1 + [H] (hydrogen atom)	93.8
C-H	CN(C)[C]1CCCC(C=O)O1 + [H] (hydrogen atom)	92.8
C-H	CN(C)C1[CH]CCC(C=O)O1 + [H] (hydrogen atom)	99.8
C-H	CN(C)C1C[CH]CC(C=O)O1 + [H] (hydrogen atom)	99.3
C-H	CN(C)C1CC[CH]C(C=O)O1 + [H] (hydrogen atom)	101.4
C-H	CN(C)C1CCCC([C]=O)O1 + [H] (hydrogen atom)	90.2

C#Cc1ccc(C(C)=O)cc1

bond	radicals formed	enthalpy of homolysis (kcal/mol)
C-C	[C]#C + CC(=O)c1cc[c]cc1	139.7
C-C	C#Cc1cc[c]cc1 + C[C]=O (acetyl radical)	97.9
C-C	C#Cc1ccc([C]=O)cc1 + [CH3] (methyl radical)	85.2
C-H	[C]#Cc1ccc(C(C)=O)cc1 + [H] (hydrogen atom)	131.6
C-H	C#Cc1[c]cc(C(C)=O)cc1 + [H] (hydrogen atom)	114.0
C-H	C#Cc1c[c]c(C(C)=O)cc1 + [H] (hydrogen atom)	112.0
C-H	C#Cc1ccc(C([CH2])=O)cc1 + [H] (hydrogen atom)	96.7